Calculated reaction energies (gas phase, 298.15 K, machine-learned potential, ±0.03 eV)

reaction: type | heat of reaction (eV) | ΔG (eV) | log10 K
COc1cnccc1CN + chlorine, ClCl = COc1cnc(Cl)cc1CN + hydrogen chloride, Cl: chlorination of the aromatic ring | -1.329 | -1.309 | 22.1
COc1cnccc1CN + nitric acid, O[N+](=O)[O-] = COc1c(CN)ccnc1[N+](=O)[O-] + water, O: nitration of the aromatic ring with nitric acid | -1.031 | -0.998 | 16.9
COc1cnccc1CN + chlorine, ClCl = COc1c(CN)ccnc1Cl + hydrogen chloride, Cl: chlorination of the aromatic ring | -1.212 | -1.201 | 20.3
COc1cnccc1CN + methane, C = methylamine, CN + COc1cnccc1C: exchange of groups with methane | 0.171 | 0.074 | -1.3
COc1cnccc1CN + chlorine, ClCl = NCc1ccncc1OCCl + hydrogen chloride, Cl: chlorination of a saturated carbon | -1.265 | -1.241 | 21.0
COc1cnccc1CN + chlorine, ClCl = COc1cnccc1C(N)Cl + hydrogen chloride, Cl: chlorination of a saturated carbon | -1.428 | -1.395 | 23.6
COc1cnccc1CN + nitric acid, O[N+](=O)[O-] = COc1cncc([N+](=O)[O-])c1CN + water, O: nitration of the aromatic ring with nitric acid | -1.144 | -1.079 | 18.2
COc1cnccc1CO + chlorine, ClCl = COc1cnccc1C(O)Cl + hydrogen chloride, Cl: chlorination of a saturated carbon | -1.438 | -1.387 | 23.4
COc1cnccc1CO + chlorine, ClCl = COc1cncc(Cl)c1CO + hydrogen chloride, Cl: chlorination of the aromatic ring | -1.231 | -1.190 | 20.1
COc1cnccc1CO + methane, C = methanol, CO + COc1cnccc1C: exchange of groups with methane | 0.170 | 0.084 | -1.4
COc1cnccc1CO = COc1cnccc1C=O + hydrogen, [H][H]: loss of hydrogen from the alcohol | 0.732 | 0.362 | -6.1
COc1cnccc1CO + nitric acid, O[N+](=O)[O-] = COc1cncc([N+](=O)[O-])c1CO + water, O: nitration of the aromatic ring with nitric acid | -1.150 | -1.060 | 17.9
COc1cnccc1CO + chlorine, ClCl = OCc1ccncc1OCCl + hydrogen chloride, Cl: chlorination of a saturated carbon | -1.280 | -1.248 | 21.1
COc1cnccc1CO + nitric acid, O[N+](=O)[O-] = COc1cnc([N+](=O)[O-])cc1CO + water, O: nitration of the aromatic ring with nitric acid | -1.291 | -1.216 | 20.6
COc1cnccc1CO + chlorine, ClCl = COc1c(CO)ccnc1Cl + hydrogen chloride, Cl: chlorination of the aromatic ring | -1.228 | -1.198 | 20.2
COc1cnccc1Cc1ccccc1 + methane, C = COc1cnccc1C + toluene, Cc1ccccc1: exchange of groups with methane | 0.107 | -0.037 | 0.6
COc1cnccc1Cc1ccccc1 + chlorine, ClCl = COc1cnccc1Cc1ccc(Cl)cc1 + hydrogen chloride, Cl: chlorination of the aromatic ring | -1.268 | -1.233 | 20.8
COc1cnccc1Cc1ccccc1 + nitric acid, O[N+](=O)[O-] = COc1cnccc1Cc1ccccc1[N+](=O)[O-] + water, O: nitration of the aromatic ring with nitric acid | -1.270 | -1.168 | 19.7
COc1cnccc1Cc1ccccc1 + nitric acid, O[N+](=O)[O-] = COc1cnccc1Cc1ccc([N+](=O)[O-])cc1 + water, O: nitration of the aromatic ring with nitric acid | -1.337 | -1.262 | 21.3
COc1cnccc1Cc1ccccc1 + chlorine, ClCl = ClCOc1cnccc1Cc1ccccc1 + hydrogen chloride, Cl: chlorination of a saturated carbon | -1.284 | -1.251 | 21.1
COc1cnccc1Cc1ccccc1 + chlorine, ClCl = COc1cnccc1C(Cl)c1ccccc1 + hydrogen chloride, Cl: chlorination of a saturated carbon | -1.193 | -1.158 | 19.6
COc1cnccc1Cc1ccccc1 + chlorine, ClCl = COc1cnccc1Cc1ccccc1Cl + hydrogen chloride, Cl: chlorination of the aromatic ring | -1.297 | -1.255 | 21.2
COc1cnccc1F + chlorine, ClCl = COc1cncc(Cl)c1F + hydrogen chloride, Cl: chlorination of the aromatic ring | -1.126 | -1.106 | 18.7
COc1cnccc1F + nitric acid, O[N+](=O)[O-] = COc1c(F)ccnc1[N+](=O)[O-] + water, O: nitration of the aromatic ring with nitric acid | -0.960 | -0.927 | 15.7
COc1cnccc1F + chlorine, ClCl = COc1cnc(Cl)cc1F + hydrogen chloride, Cl: chlorination of the aromatic ring | -1.294 | -1.273 | 21.5
COc1cnccc1F + nitric acid, O[N+](=O)[O-] = COc1cncc([N+](=O)[O-])c1F + water, O: nitration of the aromatic ring with nitric acid | -0.924 | -0.870 | 14.7
COc1cnccc1F + chlorine, ClCl = Fc1ccncc1OCCl + hydrogen chloride, Cl: chlorination of a saturated carbon | -1.267 | -1.239 | 20.9